Conformers of O=Cc1ccc(Cc2ccccc2)c(C=O)c1, computed (gas phase, atoms numbered as in the SMILES, hydrogens last, ±0.004 eV):

conformer: shape, energy above the lowest (eV)
- 1: O1-C2-C3-C4 180°; C5-C6-C7-C8 -101°; C6-C7-C8-C9 57°; C6-C14-C15-O16 6°, 0.000
- 2: O1-C2-C3-C4 0°; C5-C6-C7-C8 0°; C6-C7-C8-C9 90°; C6-C14-C15-O16 0°, 0.002
- 3: O1-C2-C3-C4 1°; C5-C6-C7-C8 -110°; C6-C7-C8-C9 32°; C6-C14-C15-O16 179°, 0.007
- 4: O1-C2-C3-C4 -180°; C5-C6-C7-C8 86°; C6-C7-C8-C9 91°; C6-C14-C15-O16 2°, 0.020